Reaction enthalpies from bond strengths, computed (isolated molecules, 298.15 K, bond dissociation enthalpies in kcal/mol, ±0.5 kcal/mol)

OCC(=NO)c1cccs1 + water (O) -> 2-hydroxythiophene (Oc1cccs1) + OCC=NO: ΔH 20.2 kcal/mol
  broken: C-C in OCC(=NO)c1cccs1 117.8, O-H in water (O) 118.6
  formed: C-O in 2-hydroxythiophene (Oc1cccs1) 110.6, C-H in OCC=NO 105.6